Calculated geometry of CCNS(C)(=O)=O, C3H9NO2S (isolated molecules, Å, at the energy minimum):

16
CCNS(C)(=O)=O
H -0.0886 -1.7278 0.0493
H -2.6156 -1.1365 0.2567
O 1.2160 -1.1373 -1.9039
H -0.5864 1.0106 1.0537
H -3.0166 0.4429 0.9298
H 2.9494 -0.2970 0.0743
H 2.1177 1.2317 0.4977
H -0.9437 -0.4249 1.9970
C 2.3720 0.5411 -0.3017
H 2.9061 1.0616 -1.0923
O 0.1401 1.0648 -1.4622
H -2.2529 0.3313 -0.6635
N 0.1214 -0.7628 0.2599
S 0.8812 -0.0725 -1.0124
C -0.9154 -0.0246 0.9840
C -2.2847 -0.1007 0.3337

Rotational constants (GHz): 3.998, 1.571, 1.520